## Proton affinities (calculated, isolated molecules, 298.15 K, machine-learned potential, ±0.5 kcal/mol)

### COc1nccc(C(C)(C)C)n1

ion formed: atom | proton affinity (kcal/mol)
COc1nccc(C(C)(C)C)[nH+]1: N | 226.5
COc1nc(C(C)(C)C)cc[nH+]1: N | 225.8
C[OH+]c1nccc(C(C)(C)C)n1: O | 190.3

### COc1ccc(S(C)(=O)=O)cc1

COc1ccc(S(C)(=O)=[OH+])cc1: O | 202.0
C[OH+]c1ccc(S(C)(=O)=O)cc1: O | 178.9